# Conformers (calculated, isolated molecules, atoms numbered as in the SMILES, hydrogens last, ±0.1 kcal/mol)

## CP(C)[C@@H]1CO[C@@H]1NC(=O)[C@H]1C[C@H](F)S[C@@H]2CO[C@@H](CCO)C[C@@H]12

conformer: shape | relative energy (kcal/mol)
1: C1-P2-C4-C5 -72°; O6-C7-N8-C9 111°; C7-N8-C9-O10 10°; N8-C9-C11-C12 128°; O18-C19-C20-C21 -57°; hydrogen bond O22-H···O18 2.00 Å | 0.00
2: C1-P2-C4-C5 -173°; O6-C7-N8-C9 112°; C7-N8-C9-O10 9°; N8-C9-C11-C12 128°; O18-C19-C20-C21 -65° | 1.33
3: C1-P2-C4-C5 -64°; O6-C7-N8-C9 143°; C7-N8-C9-O10 5°; N8-C9-C11-C12 130°; O18-C19-C20-C21 -156°; C9 on C11 axial; F14 on C13 equatorial; C17 on C16 equatorial; C23 on C24 equatorial; S15 on C16 equatorial; C20 on C19 equatorial; C11 on C24 equatorial | 4.11
4: C1-P2-C4-C5 180°; O6-C7-N8-C9 143°; C7-N8-C9-O10 2°; N8-C9-C11-C12 -48°; O18-C19-C20-C21 64° | 4.82
5: C1-P2-C4-C5 -79°; O6-C7-N8-C9 139°; C7-N8-C9-O10 3°; N8-C9-C11-C12 -44°; O18-C19-C20-C21 62° | 4.85

## COCCOc1ncnnc1NC(=O)N[C@@H]1CN[C@]2(N)CCC[C@@H]12

1: C1-O2-C3-C4 -177°; O2-C3-C4-O5 69°; C3-C4-O5-C6 178°; C4-O5-C6-N7 -2°; N10-C11-N12-C13 1°; hydrogen bond N15-H···N10 1.92 Å | 0.00
2: C1-O2-C3-C4 -72°; O2-C3-C4-O5 -61°; C3-C4-O5-C6 179°; C4-O5-C6-N7 2°; N10-C11-N12-C13 -4°; hydrogen bond N15-H···N10 1.94 Å | 0.01
3: C1-O2-C3-C4 -179°; O2-C3-C4-O5 -179°; C3-C4-O5-C6 -178°; C4-O5-C6-N7 -1°; N10-C11-N12-C13 3°; hydrogen bond N15-H···N10 1.93 Å | 0.15
4: C1-O2-C3-C4 86°; O2-C3-C4-O5 -74°; C3-C4-O5-C6 179°; C4-O5-C6-N7 1°; N10-C11-N12-C13 -1°; hydrogen bond N15-H···N10 1.92 Å | 1.21
5: C1-O2-C3-C4 -71°; O2-C3-C4-O5 88°; C3-C4-O5-C6 84°; C4-O5-C6-N7 0°; N10-C11-N12-C13 -123° | 6.76

## COCCOc1ncnnc1NC(=O)N[C@@H]1CN[C@]2(N)CCC[C@H]12

1: C1-O2-C3-C4 -75°; O2-C3-C4-O5 -62°; C3-C4-O5-C6 179°; C4-O5-C6-N7 2°; N10-C11-N12-C13 0°; hydrogen bond N15-H···N10 1.93 Å | 0.00
2: C1-O2-C3-C4 180°; O2-C3-C4-O5 179°; C3-C4-O5-C6 -180°; C4-O5-C6-N7 -1°; N10-C11-N12-C13 0°; hydrogen bond N15-H···N10 1.91 Å | 1.15
3: C1-O2-C3-C4 86°; O2-C3-C4-O5 -75°; C3-C4-O5-C6 177°; C4-O5-C6-N7 1°; N10-C11-N12-C13 1°; hydrogen bond N15-H···N10 1.90 Å | 1.16
4: C1-O2-C3-C4 176°; O2-C3-C4-O5 -67°; C3-C4-O5-C6 110°; C4-O5-C6-N7 9°; N10-C11-N12-C13 -1°; hydrogen bond N15-H···N10 1.90 Å | 1.47
5: C1-O2-C3-C4 177°; O2-C3-C4-O5 -66°; C3-C4-O5-C6 103°; C4-O5-C6-N7 9°; N10-C11-N12-C13 -1°; hydrogen bond N15-H···N10 1.91 Å | 2.06

## C[C@@](N)(C#N)c1ccco1

1: C1-C2-N3-H14 55°; C1-C2-C6-C7 109° | 0.00
2: C1-C2-N3-H14 -61°; C1-C2-C6-C7 -121° | 0.25
3: C1-C2-N3-H14 49°; C1-C2-C6-C7 -114° | 1.65
4: C1-C2-N3-H14 -54°; C1-C2-C6-C7 139° | 1.75

## C[Si](C)(C)[C@@H]1CCCCNCC1

1: C1-Si2-C5-C6 178° | 0.00
2: C1-Si2-C5-C6 60° | 0.60
3: C1-Si2-C5-C6 72° | 0.76
4: C1-Si2-C5-C6 -172° | 2.10
5: C1-Si2-C5-C6 -52° | 2.43

## CC(C)(C)C(=C=O)CC=O

1: C1-C2-C5-C6 111°; C2-C5-C8-C9 -82°; C5-C8-C9-O10 133° | 0.00
2: C1-C2-C5-C6 125°; C2-C5-C8-C9 102°; C5-C8-C9-O10 129° | 1.12
3: C1-C2-C5-C6 156°; C2-C5-C8-C9 -72°; C5-C8-C9-O10 -6° | 2.04